Computed conformers of CN[C@@H]1C[C@H]2[C@@H](CCN[C@H]2Cl)[C@@H]2CCC[C@H](CO)[C@H]21 (gas phase, atoms numbered as in the SMILES, hydrogens last, ±0.4 kJ/mol)

conformer: shape, energy above the lowest (kJ/mol)
- 1: C1-N2-C3-C4 -85°; C15-C16-C17-O18 -69°; C16-C17-O18-H45 -78°; N2 on C3 equatorial; C10 on C5 equatorial; C7 on C6 equatorial; C13 on C12 equatorial; C16 on C19 equatorial; C4 on C5 equatorial; C12 on C6 equatorial; Cl11 on C10 axial; C6 on C12 equatorial; C17 on C16 equatorial; C3 on C19 equatorial; hydrogen bond O18-H···N2 1.95 Å, 0.0
- 2: C1-N2-C3-C4 62°; C15-C16-C17-O18 156°; C16-C17-O18-H45 73°; N2 on C3 equatorial; C10 on C5 equatorial; C7 on C6 equatorial; C13 on C12 equatorial; C16 on C19 equatorial; C4 on C5 equatorial; C12 on C6 equatorial; Cl11 on C10 axial; C6 on C12 equatorial; C17 on C16 equatorial; C3 on C19 equatorial; hydrogen bond O18-H···N2 1.81 Å, 5.3
- 3: C1-N2-C3-C4 43°; C15-C16-C17-O18 -68°; C16-C17-O18-H45 -80°; N2 on C3 equatorial; C10 on C5 equatorial; C7 on C6 equatorial; C13 on C12 equatorial; C16 on C19 equatorial; C4 on C5 equatorial; C12 on C6 equatorial; Cl11 on C10 axial; C6 on C12 equatorial; C17 on C16 equatorial; C3 on C19 equatorial; hydrogen bond O18-H···N2 1.94 Å, 10.8
- 4: C1-N2-C3-C4 -76°; C15-C16-C17-O18 56°; C16-C17-O18-H45 173°; N2 on C3 equatorial; C10 on C5 equatorial; C7 on C6 equatorial; C13 on C12 equatorial; C16 on C19 equatorial; C4 on C5 equatorial; C12 on C6 equatorial; Cl11 on C10 axial; C6 on C12 equatorial; C17 on C16 equatorial; C3 on C19 equatorial, 19.8